## Computed bond lengths and angles of C=CC/C(O)=N\O (isolated molecules, atoms numbered as in the SMILES, hydrogens last)

bond: length (Å)
C1=C2: 1.331
C2-C3: 1.503
C3-C4: 1.494
C4-O5: 1.350
C4=N6: 1.274
N6-O7: 1.415

angle: value (degrees)
C1-C2-C3: 123.6
C2-C3-C4: 110.9
C3-C4-O5: 114.6
C3-C4-N6: 127.5
O5-C4-N6: 117.9
C4-N6-O7: 110.4